**Computed bond dissociation enthalpies (gas phase, 298.15 K, from a machine-learned potential, ±1.8 kJ/mol)**

**CCC(C)SC**

{"bond": "C-H", "radicals_formed": "[CH2]CC(C)SC + [H]", "bond_dissociation_enthalpy_kj_per_mol": 424}
{"bond": "C-H", "radicals_formed": "[CH2]C(CC)SC + [H]", "bond_dissociation_enthalpy_kj_per_mol": 421}
{"bond": "C-H", "radicals_formed": "C[CH]C(C)SC + [H]", "bond_dissociation_enthalpy_kj_per_mol": 407}
{"bond": "C-H", "radicals_formed": "[CH2]SC(C)CC + [H]", "bond_dissociation_enthalpy_kj_per_mol": 390}
{"bond": "C-H", "radicals_formed": "CC[C](C)SC + [H]", "bond_dissociation_enthalpy_kj_per_mol": 385}
{"bond": "C-C", "radicals_formed": "[CH3] + [CH2]C(C)SC", "bond_dissociation_enthalpy_kj_per_mol": 369}
{"bond": "C-C", "radicals_formed": "CC[CH]SC + [CH3]", "bond_dissociation_enthalpy_kj_per_mol": 344}
{"bond": "C-C", "radicals_formed": "[CH2]C + C[CH]SC", "bond_dissociation_enthalpy_kj_per_mol": 340}
{"bond": "C-S", "radicals_formed": "CCC(C)[S] + [CH3]", "bond_dissociation_enthalpy_kj_per_mol": 307}
{"bond": "C-S", "radicals_formed": "C[CH]CC + C[S]", "bond_dissociation_enthalpy_kj_per_mol": 299}

**CCC(C)[N+](=O)[O-]**

{"bond": "C-H", "radicals_formed": "[CH2]C(CC)[N+](=O)[O-] + [H]", "bond_dissociation_enthalpy_kj_per_mol": 431}
{"bond": "C-H", "radicals_formed": "[CH2]CC(C)[N+](=O)[O-] + [H]", "bond_dissociation_enthalpy_kj_per_mol": 427}
{"bond": "C-H", "radicals_formed": "C[CH]C(C)[N+](=O)[O-] + [H]", "bond_dissociation_enthalpy_kj_per_mol": 416}
{"bond": "C-H", "radicals_formed": "CC[C](C)[N+](=O)[O-] + [H]", "bond_dissociation_enthalpy_kj_per_mol": 393}
{"bond": "C-C", "radicals_formed": "[CH3] + [CH2]C(C)[N+](=O)[O-]", "bond_dissociation_enthalpy_kj_per_mol": 384}
{"bond": "C-C", "radicals_formed": "CC[CH][N+](=O)[O-] + [CH3]", "bond_dissociation_enthalpy_kj_per_mol": 370}
{"bond": "C-C", "radicals_formed": "[CH2]C + C[CH][N+](=O)[O-]", "bond_dissociation_enthalpy_kj_per_mol": 363}
{"bond": "C-N", "radicals_formed": "C[CH]CC + O=[N+][O-]", "bond_dissociation_enthalpy_kj_per_mol": 265}

**CCC(C)[SiH3]**

{"bond": "C-H", "radicals_formed": "[CH2]CC(C)[SiH3] + [H]", "bond_dissociation_enthalpy_kj_per_mol": 422}
{"bond": "C-H", "radicals_formed": "[CH2]C([SiH3])CC + [H]", "bond_dissociation_enthalpy_kj_per_mol": 411}
{"bond": "C-H", "radicals_formed": "C[CH]C(C)[SiH3] + [H]", "bond_dissociation_enthalpy_kj_per_mol": 401}
{"bond": "C-H", "radicals_formed": "CC[C](C)[SiH3] + [H]", "bond_dissociation_enthalpy_kj_per_mol": 393}
{"bond": "Si-H", "radicals_formed": "CCC(C)[SiH2] + [H]", "bond_dissociation_enthalpy_kj_per_mol": 386}
{"bond": "C-C", "radicals_formed": "[CH3] + [CH2]C(C)[SiH3]", "bond_dissociation_enthalpy_kj_per_mol": 361}
{"bond": "C-C", "radicals_formed": "CC[CH][SiH3] + [CH3]", "bond_dissociation_enthalpy_kj_per_mol": 354}
{"bond": "C-C", "radicals_formed": "[CH2]C + C[CH][SiH3]", "bond_dissociation_enthalpy_kj_per_mol": 348}
{"bond": "C-Si", "radicals_formed": "C[CH]CC + [SiH3]", "bond_dissociation_enthalpy_kj_per_mol": 341}

**CCC(C)c1ccco1**

{"bond": "C-H", "radicals_formed": "CCC(C)c1[c]cco1 + [H]", "bond_dissociation_enthalpy_kj_per_mol": 501}
{"bond": "C-H", "radicals_formed": "CCC(C)c1c[c]co1 + [H]", "bond_dissociation_enthalpy_kj_per_mol": 501}
{"bond": "C-H", "radicals_formed": "CCC(C)c1cc[c]o1 + [H]", "bond_dissociation_enthalpy_kj_per_mol": 500}
{"bond": "C-C", "radicals_formed": "C[CH]CC + [c]1ccco1", "bond_dissociation_enthalpy_kj_per_mol": 465}
{"bond": "C-H", "radicals_formed": "[CH2]C(CC)c1ccco1 + [H]", "bond_dissociation_enthalpy_kj_per_mol": 428}
{"bond": "C-H", "radicals_formed": "[CH2]CC(C)c1ccco1 + [H]", "bond_dissociation_enthalpy_kj_per_mol": 424}
{"bond": "C-H", "radicals_formed": "C[CH]C(C)c1ccco1 + [H]", "bond_dissociation_enthalpy_kj_per_mol": 417}
{"bond": "C-C", "radicals_formed": "[CH3] + [CH2]C(C)c1ccco1", "bond_dissociation_enthalpy_kj_per_mol": 381}
{"bond": "C-H", "radicals_formed": "CC[C](C)c1ccco1 + [H]", "bond_dissociation_enthalpy_kj_per_mol": 350}
{"bond": "C-C", "radicals_formed": "CC[CH]c1ccco1 + [CH3]", "bond_dissociation_enthalpy_kj_per_mol": 313}
{"bond": "C-C", "radicals_formed": "[CH2]C + C[CH]c1ccco1", "bond_dissociation_enthalpy_kj_per_mol": 308}

**C#CC(C)CCC#N**

{"bond": "C-H", "radicals_formed": "[C]#CC(C)CCC#N + [H]", "bond_dissociation_enthalpy_kj_per_mol": 557}
{"bond": "C-C", "radicals_formed": "[C]#C + C[CH]CCC#N", "bond_dissociation_enthalpy_kj_per_mol": 520}
{"bond": "C-C", "radicals_formed": "C#CC(C)C[CH2] + [C]#N", "bond_dissociation_enthalpy_kj_per_mol": 509}
{"bond": "C-H", "radicals_formed": "C#CC([CH2])CCC#N + [H]", "bond_dissociation_enthalpy_kj_per_mol": 433}
{"bond": "C-H", "radicals_formed": "C#CC(C)[CH]CC#N + [H]", "bond_dissociation_enthalpy_kj_per_mol": 427}
{"bond": "C-H", "radicals_formed": "C#CC(C)C[CH]C#N + [H]", "bond_dissociation_enthalpy_kj_per_mol": 391}
{"bond": "C-H", "radicals_formed": "C#C[C](C)CCC#N + [H]", "bond_dissociation_enthalpy_kj_per_mol": 366}
{"bond": "C-C", "radicals_formed": "C#CC([CH2])C + [CH2]C#N", "bond_dissociation_enthalpy_kj_per_mol": 357}
{"bond": "C-C", "radicals_formed": "C#C[CH]C + [CH2]CC#N", "bond_dissociation_enthalpy_kj_per_mol": 333}
{"bond": "C-C", "radicals_formed": "C#C[CH]CCC#N + [CH3]", "bond_dissociation_enthalpy_kj_per_mol": 331}

**C#CC(C)CCF**

{"bond": "C-H", "radicals_formed": "[C]#CC(C)CCF + [H]", "bond_dissociation_enthalpy_kj_per_mol": 557}
{"bond": "C-C", "radicals_formed": "[C]#C + C[CH]CCF", "bond_dissociation_enthalpy_kj_per_mol": 519}
{"bond": "C-F", "radicals_formed": "C#CC(C)C[CH2] + [F]", "bond_dissociation_enthalpy_kj_per_mol": 474}
{"bond": "C-H", "radicals_formed": "C#CC([CH2])CCF + [H]", "bond_dissociation_enthalpy_kj_per_mol": 430}
{"bond": "C-H", "radicals_formed": "C#CC(C)[CH]CF + [H]", "bond_dissociation_enthalpy_kj_per_mol": 426}
{"bond": "C-H", "radicals_formed": "C#CC(C)C[CH]F + [H]", "bond_dissociation_enthalpy_kj_per_mol": 418}
{"bond": "C-C", "radicals_formed": "C#CC([CH2])C + [CH2]F", "bond_dissociation_enthalpy_kj_per_mol": 392}
{"bond": "C-H", "radicals_formed": "C#C[C](C)CCF + [H]", "bond_dissociation_enthalpy_kj_per_mol": 366}
{"bond": "C-C", "radicals_formed": "C#C[CH]CCF + [CH3]", "bond_dissociation_enthalpy_kj_per_mol": 331}
{"bond": "C-C", "radicals_formed": "C#C[CH]C + [CH2]CF", "bond_dissociation_enthalpy_kj_per_mol": 330}